Electron affinities of radicals, calculated (isolated molecules, 298.15 K, ±0.5 kcal/mol)

| radical | anion | electron affinity (kcal/mol) |
| --- | --- | --- |
| [NH]Cc1cnccc1F | [NH-]Cc1cnccc1F | 29.7 |